Tautomers, calculated (isolated molecules, 298.15 K, ±1.9 kJ/mol)

tautomer A: tautomer B, ΔH (A to B) (kJ/mol), ΔG (A to B) (kJ/mol)
- NC(=O)C1(Br)CCC1Cl: N=C(O)C1(Br)CCC1Cl, 58, 59
- CC(=O)NCN=CCC(=O)O: CC(=O)NCNC=CC(=O)O, -27, -26
- CC(=O)NCN=CCC(=O)O: C=C(O)NCNC=CC(=O)O, 93, 97
- CC(=O)NCN=CCC(=O)O: C=C(O)NCN=CC=C(O)O, 135, 141
- CC(=O)NCN=CCC(=O)O: CC(O)=NCN=CC=C(O)O, 94, 100
- COCOC(=O)C(N)OC: COCOC(O)=C(N)OC, 97, 97
- COCOC(=O)C(N)OC: COCOC(O)C(=N)OC, 33, 35
- O=C(NO)NO: O=NC(O)NO, 127, 125
- O=C(NO)NO: ON=C(O)NO, 41, 38